Geometry, calculated (gas phase, Å, at the energy minimum):

39
C17H16N4O2
C 1.3728 -3.0535 -2.3223
C 1.3548 -3.4541 -0.9891
N 2.0139 -3.5964 -4.5544
H 1.0483 5.3923 -0.6510
H -2.9764 -0.5388 2.7493
N -1.4571 1.5999 1.8217
C -0.5866 2.5237 1.2712
C -1.0710 0.4944 2.6759
C -1.3870 3.3686 0.4870
C 0.2416 -1.0236 -1.6833
C 0.8044 -1.8198 -2.6604
H -1.8858 -0.8711 4.0914
C 0.5668 4.5864 -0.1163
C 0.7903 -2.6624 0.0059
C 1.9835 -3.9277 -3.3213
H -0.1925 -0.0677 -1.9492
H -0.3455 0.8742 3.3974
H 1.4054 2.0057 1.9688
N -0.3721 -0.5680 0.5805
H 2.4172 -4.8718 -2.9994
H -1.4124 5.0810 -0.8223
H 2.6070 -4.2319 -6.1992
C 0.2304 -1.4373 -0.3455
N -2.7145 2.9730 0.5576
C 1.3548 3.7244 0.6671
C -2.7050 1.9358 1.3501
C 0.7950 2.6726 1.3756
H -0.7854 0.2630 0.1899
H 2.4224 3.8840 0.7149
O 0.1766 -1.5248 2.5873
O 2.6487 -4.5884 -5.3093
H -2.7501 0.6762 4.0220
H 1.7899 -4.4065 -0.7152
H 0.8135 -1.4954 -3.6906
C -0.3457 -0.6400 1.9363
H -3.5789 1.3744 1.6328
C -2.2545 -0.0916 3.4316
C -0.8046 4.4228 -0.2191
H 0.7877 -2.9814 1.0337
SMILES: C[C@@H](C(=O)Nc1ccc(/C=N/O)cc1)n1cnc2ccccc21

30
C8H8F3N7O4
H 0.7734 -3.1201 -1.0281
H -2.8744 -0.2911 2.7480
H -0.7050 3.6671 2.2818
N -0.7235 -2.0676 -5.7231
N -0.7468 -2.2775 -4.4881
N 0.5039 -3.0642 -1.9992
C 0.5336 1.4988 3.4017
O 0.4414 -1.3625 -6.0184
C 1.1207 -0.3503 1.2000
F 1.8071 1.7996 3.1440
N -0.4227 0.6032 -0.0726
N 1.1262 -1.1584 -4.8676
C -0.2824 2.9747 1.5614
C 0.7247 -1.7608 -2.5026
C -0.3176 1.5598 2.1242
F 0.0757 2.3697 4.2919
H 0.7444 3.2486 1.3330
H 1.7334 -0.5473 2.0599
N 0.1925 0.6158 1.1457
O -1.9514 -0.1409 2.5051
N 1.1682 -1.0063 0.0538
F 0.5143 0.2911 3.9701
C 0.2076 -0.3839 -0.6752
C 0.3958 -1.7158 -3.9554
O -0.1076 -0.7162 -1.9279
H 1.7643 -1.4812 -2.3518
H -0.8713 2.9999 0.6506
C -1.7653 1.1826 2.4975
H -0.4544 -3.3598 -2.1235
O -2.6047 1.9930 2.7649
SMILES: C[C@@](C(=O)O)(n1cnc(O[C@@H](N)c2nnon2)n1)C(F)(F)F

30
C8H8F3N7O4
C -1.2196 -3.7506 1.4633
C -1.2487 -0.3096 0.6524
N -0.1670 1.2845 -0.1402
C -0.7507 -2.5977 0.6406
C -1.2695 1.7580 0.4749
N -0.9316 -3.8846 2.8060
O -0.7168 3.3400 -1.8372
F 2.0347 1.6202 1.3621
N -1.9611 -4.7223 1.0341
H 2.6448 1.6315 -1.9773
N -1.9849 0.7776 0.9804
H 1.0537 4.5686 -2.6110
H -1.5121 2.8038 0.5167
N -0.1387 -0.0802 -0.0233
O -2.1592 -5.5030 2.1197
O 1.4478 3.8732 -2.0677
N -0.7195 -2.9311 -0.7346
C 1.8272 1.0639 -1.5451
N -1.4893 -4.9335 3.2040
C 0.4368 3.1413 -1.5863
H -1.6195 -3.2455 -1.0686
H 0.2453 -2.3013 0.9662
C 1.7887 2.5695 0.4657
H 2.2152 0.2626 -0.9249
H 1.2242 0.6288 -2.3377
F 2.9537 3.0642 0.0659
F 1.1141 3.5490 1.0787
H -0.3969 -2.1454 -1.2794
C 0.9597 1.9964 -0.7044
O -1.6606 -1.5282 1.0069
SMILES: C[C@@](C(=O)O)(n1cnc(O[C@H](N)c2nnon2)n1)C(F)(F)F

24
C7H11F2NO2S
H -1.0613 -0.1909 -1.3768
H 3.3566 -2.3528 0.1357
C 3.0081 -1.3332 0.2872
F 3.4464 -0.9219 1.5098
H -3.0356 -0.8359 -0.0264
N 0.8856 -2.0436 1.2177
F 3.5907 -0.5318 -0.6391
S -0.7759 -1.6103 1.2101
H -3.1946 0.8271 0.5615
H -0.7963 0.8108 1.4850
C 0.9984 0.2299 0.4118
H 1.5044 0.6599 1.2751
C -2.8611 0.2102 -0.2729
H 1.2090 0.8665 -0.4463
H -3.4566 0.4568 -1.1496
C -0.5116 0.1375 0.6795
H -1.3810 3.0138 -2.4281
O -1.4686 2.0665 -2.2615
O -0.8745 2.7880 -0.2261
C -1.3717 0.4415 -0.5426
C -1.1912 1.8833 -0.9542
C 1.5074 -1.1992 0.2025
H 1.2745 -1.7970 2.1231
H 1.1987 -1.5750 -0.7752
SMILES: C[C@@H](C(=O)O)[C@@H]1C[C@@H](C(F)F)NS1

24
C7H11F2NO2S
H -2.4505 0.6930 2.4120
O -3.2891 0.8777 -0.1282
H -1.2133 -0.4645 2.9120
C 1.0128 -0.1860 0.3830
H -2.3265 -1.1737 0.8134
F 3.6097 0.8540 -0.3684
H 0.7005 0.8538 0.3149
C -0.2229 -1.1079 0.4342
S -0.2547 -1.9486 -1.2021
C -1.5418 -0.4156 0.7796
N 0.8462 -0.8683 -1.9440
C 2.7248 0.5534 -1.3559
H 2.4122 -1.4308 -0.7123
C -1.4849 0.2661 2.1515
O -1.2950 1.1047 -1.1075
H -3.4911 1.5382 -0.8034
H 1.6271 -0.3048 1.2732
C 1.8009 -0.5437 -0.8864
C -1.9813 0.5846 -0.2643
H 3.2820 0.2852 -2.2513
H -0.7406 1.0614 2.1626
H 0.3260 -0.0224 -2.1665
F 2.0229 1.6858 -1.6232
H -0.0732 -1.8917 1.1771
SMILES: C[C@@H](C(=O)O)[C@@H]1C[C@H](C(F)F)NS1

24
C7H11F2NO2S
H 1.5345 0.5634 1.2203
O -1.9079 0.9984 1.3640
S 1.5717 -1.2008 -0.1676
O -0.2623 -0.0039 2.4988
H -1.7473 1.6482 2.0613
F 2.6659 2.7995 -1.1222
C -0.1782 -0.9702 -0.5949
C -1.0465 -0.0178 1.5842
C -1.1904 -1.1188 0.5608
C -1.0803 -2.4773 1.2373
H -1.1917 -3.2692 0.4973
H -0.1100 -2.5787 1.7172
H -0.4234 -1.7427 -1.3246
F 1.0702 2.5509 -2.5874
H -2.1781 -1.0002 0.1118
C -0.1644 0.4097 -1.2643
C 0.9551 1.2670 -0.6189
H 0.0476 0.2807 -2.3245
H -1.1306 0.9048 -1.1788
H 0.5427 2.0876 -0.0303
N 1.7992 0.4397 0.2526
H -1.8550 -2.6009 1.9919
H 2.4409 1.1453 -2.2055
C 1.8382 1.8851 -1.6786
SMILES: C[C@@H](C(=O)O)[C@H]1C[C@H](C(F)F)NS1